# Tautomers (calculated, gas phase, 298.15 K, ±1.7 kJ/mol)

tautomer A     tautomer B     ΔH (A to B) (kJ/mol)  ΔG (A to B) (kJ/mol)
C=C(O)OCN=CCO  CC(=O)OCN=CCO  -117.3                -119.3